Geometry (computed, gas phase, Å, at the energy minimum)

54
C18H30N4OS
S 0.552 -1.828 1.812
H -1.969 -2.476 0.255
H 2.347 2.507 1.444
C 1.418 -1.142 -1.823
C -0.117 1.650 -0.432
H 0.071 3.398 -1.623
H 3.004 -2.189 -2.821
H -0.844 2.212 0.153
H 2.277 -0.286 0.846
H 3.329 1.721 -1.644
C 3.239 0.518 -3.419
H -1.395 0.617 2.154
C 1.378 2.566 1.939
C 1.393 1.955 -2.477
N -1.533 -0.053 1.415
H 4.210 0.085 -3.163
C -2.636 -0.882 1.559
H 0.663 -2.063 4.143
C 0.734 2.606 -1.268
H 2.903 -0.962 -4.952
H 0.597 -0.339 3.709
H -3.628 0.462 2.918
C 2.598 1.080 -2.145
H 0.438 -0.728 -2.074
H -0.501 -0.983 -0.107
N -3.857 -2.860 0.969
H -5.727 -3.105 1.795
H 1.520 2.770 2.997
H -5.699 -0.281 4.021
H 1.258 -1.958 -1.115
C -2.766 -2.098 0.878
C 0.606 0.730 0.564
N 1.948 0.391 0.167
C -3.690 -0.477 2.380
H 1.450 -0.129 -4.443
H 1.735 2.738 -3.158
C 0.188 -1.323 3.502
C -4.856 -2.460 1.746
C 2.073 -1.682 -3.094
H -0.885 -1.342 3.682
H 0.638 1.386 -3.026
C 2.310 -0.074 -1.179
H 1.430 -2.431 -3.556
C -0.301 -0.501 0.847
H -0.708 1.031 -1.112
H 3.279 -0.560 -1.018
H 1.497 3.088 -0.657
H 3.431 1.332 -4.121
C 2.385 -0.562 -4.079
N -5.926 -0.872 3.239
H 0.790 3.375 1.500
C -4.822 -1.271 2.482
O 0.694 1.330 1.862
H -6.522 -1.633 3.522
SMILES: CO[C@@]1([C@H](Nc2cncc(N)c2)SC)CCC[C@@H]2CCCC[C@@H]2N1

49
C15H26FN3O4
C -0.724 0.276 -0.786
H 4.095 -2.144 -0.602
H -2.071 2.137 2.685
N 3.145 -0.321 -0.300
H -0.212 2.086 -1.138
C 2.017 1.740 0.141
H -3.798 -1.140 -3.417
C 0.614 0.071 -3.492
H 3.432 0.021 -1.213
C -2.611 0.135 3.249
H -0.473 0.217 3.431
C -2.763 1.357 2.353
O 1.241 2.596 -0.211
H -0.363 1.175 1.123
C 0.763 -0.220 -1.070
H -2.779 0.398 4.294
C 3.296 2.126 0.865
H -3.373 -0.604 2.980
H 0.433 -2.186 -0.210
C -2.470 1.014 0.897
H -3.769 1.770 2.440
C -1.062 0.427 0.734
H 2.477 -2.073 -2.274
H -2.572 1.892 0.264
C 1.819 0.239 -0.032
H -1.672 -1.576 1.280
H 0.187 -2.125 -1.937
H 0.506 -1.000 -3.680
H 2.811 -2.147 0.614
H 1.526 -0.123 0.959
N 2.162 -2.309 -1.341
N -2.439 -0.408 -2.373
O -0.935 1.508 -1.425
H -0.364 0.544 -3.507
H 0.034 -1.289 1.546
H -1.139 -1.388 3.685
O -3.300 -1.481 -2.671
H 1.244 0.498 -4.267
C -1.719 -0.702 -1.367
C -1.232 -0.488 3.076
H 3.444 1.488 1.737
H -1.849 -1.666 -0.884
O 1.291 0.331 -2.269
F 3.226 3.436 1.261
C 0.829 -1.766 -1.135
C -0.949 -0.825 1.612
H -3.204 0.281 0.547
C 3.097 -1.777 -0.374
H 4.151 1.997 0.203
SMILES: CO[C@@]1([C@@](O)(/C=N/O)C2CCCCC2)CNCN[C@H]1C(=O)CF

49
C15H26FN3O4
C -0.220 -0.115 -0.382
C -0.469 -2.189 1.955
H -2.483 4.200 -0.710
O -0.703 -1.682 3.026
H 2.459 0.564 -0.551
H 1.605 -1.941 2.004
H -3.869 -1.214 -0.847
C 0.499 2.453 -0.587
H 0.907 0.811 -1.878
H -1.144 2.737 0.791
H -1.666 -2.833 0.292
C 0.841 -1.905 1.223
H -0.627 1.929 -3.119
H 0.442 -3.016 -0.419
N 1.162 -2.988 0.292
H 3.216 -2.815 0.388
C -0.652 3.278 -0.020
H -1.485 0.480 -2.620
H -0.253 4.197 0.414
H -2.873 2.557 -2.563
C 2.424 -2.768 -0.370
H 1.607 1.353 3.309
C -1.481 0.036 0.441
C 2.324 -0.402 -0.073
H 1.244 2.270 0.182
O -2.930 -1.029 -0.929
H -1.173 4.205 -1.881
H 1.232 -0.371 3.461
N -2.687 -0.344 0.267
C -1.429 -3.163 1.306
H 0.980 3.054 -1.366
C 1.659 0.389 2.810
C -1.665 3.601 -1.111
H 2.588 -3.560 -1.098
H -0.957 -4.146 1.264
C -1.080 1.425 -2.260
C 0.951 -0.458 0.621
H -1.355 0.568 1.373
H 0.527 -1.317 -1.667
H 3.096 -0.502 0.701
F -2.585 -3.250 2.032
C 0.064 1.145 -1.265
H -2.800 1.787 -0.995
C -2.203 2.320 -1.735
N 2.434 -1.474 -1.063
H 3.288 -1.368 -1.595
H 2.707 0.164 2.604
O -0.357 -1.212 -1.277
O 0.892 0.540 1.624
SMILES: CO[C@@]1([C@@](O)(/C=N\O)C2CCCCC2)CNCN[C@@H]1C(=O)CF

49
C15H26FN3O4
H 2.760 2.044 2.951
H 1.665 -1.487 3.734
H -0.198 -0.875 -2.633
H 0.184 -1.004 4.544
C -1.002 -0.325 -2.146
H -0.270 -1.826 2.244
N -2.135 -1.246 -2.014
H 3.067 -3.444 -0.481
H -2.332 -0.039 -4.968
H -3.832 -1.604 -0.889
H -0.738 -0.147 2.440
H 2.309 1.227 0.646
H 0.830 1.691 1.464
H 2.005 0.669 4.898
C -3.121 -0.794 -1.036
N -2.589 -0.386 0.253
C 0.541 -0.741 -0.186
H 0.541 -2.673 -0.048
C 0.862 -0.744 3.729
N 2.629 -1.760 -1.172
H -0.909 3.013 -1.509
H 1.917 -1.134 1.354
C -1.518 0.697 -3.144
C 1.762 -0.827 -1.097
H -3.656 0.061 -1.453
H 1.967 -0.010 -1.774
C 0.120 -0.820 2.396
O -0.135 -2.000 -0.194
C -1.381 0.364 -4.620
C 2.371 1.036 2.800
C -0.448 0.296 -0.833
C 1.070 -0.447 1.251
H 0.646 1.370 4.036
C -0.028 2.733 -0.936
H -2.128 -1.178 0.684
H -1.274 1.047 1.032
O 2.376 -2.817 -0.258
O -2.150 1.688 -2.849
H 0.812 3.355 -1.235
F -0.393 -0.566 -4.869
C 1.638 0.957 1.463
H -2.154 1.511 -0.414
H -1.147 1.280 -5.159
H 3.233 0.363 2.775
H -0.217 2.896 0.125
O 0.382 1.401 -1.210
C -1.625 0.691 0.068
H -1.764 -2.137 -1.715
C 1.458 0.641 3.954
SMILES: CO[C@@]1([C@@](O)(/C=N\O)C2CCCCC2)CNCN[C@H]1C(=O)CF

25
C8H13NO2S
H 0.957 -0.290 -1.870
N 1.999 -2.977 0.879
C 1.151 1.632 -0.908
H -0.885 -0.264 2.001
H -3.286 0.330 -0.759
H -2.530 0.757 0.784
H -1.037 -1.746 -1.760
H 2.002 1.905 -1.535
O -0.464 -2.410 -1.355
C 1.049 0.111 -0.861
C -2.526 0.043 -0.038
H -2.760 -0.956 0.339
H 1.408 3.327 0.418
H 0.865 -0.297 1.846
C -0.050 0.104 1.406
C -0.218 -1.931 -0.057
C 1.024 -2.537 0.442
H 0.254 2.046 -1.368
C 1.339 2.241 0.471
O -1.292 0.076 -0.739
C -0.139 -0.380 -0.040
H -1.016 -2.243 0.626
H 2.252 1.868 0.941
H 1.962 -0.306 -0.429
S -0.058 1.900 1.565
SMILES: CO[C@@]1([C@@H](O)C#N)CCCSC1

39
C11H19F3N2O4
C 0.961 -0.817 -1.305
C 1.160 -3.005 -0.030
H 1.136 2.688 0.545
H 0.158 -3.856 2.946
O 0.293 2.900 0.985
H -1.116 -1.600 0.263
H -3.279 1.563 -0.591
C 0.737 0.687 -1.148
C 0.031 -3.350 1.992
H 2.963 2.368 -1.774
H -0.817 -3.809 1.468
H -2.892 0.168 0.446
F -1.730 3.123 -1.956
F -1.065 4.666 -0.618
C -0.519 0.971 -0.290
C -0.697 2.463 0.092
C -0.781 3.446 -1.076
O -1.564 0.505 -1.117
H -3.485 -0.078 -1.216
H 2.087 -3.273 -0.535
H 0.150 -1.235 -1.903
O 2.926 1.430 -1.569
H 0.062 0.697 1.649
H 1.894 -0.972 -1.851
N 1.907 1.367 -0.562
H 0.583 1.147 -2.121
H -1.652 2.547 0.611
N -0.539 0.248 0.969
C -0.234 -1.864 2.186
H 2.325 0.752 0.129
C -0.279 -1.180 0.833
H 0.321 -3.434 -0.596
O 1.221 -3.586 1.259
F 0.375 3.545 -1.753
H 0.566 -1.430 2.793
C 0.997 -1.497 0.057
C -2.875 0.550 -0.573
H -1.176 -1.718 2.717
H 1.847 -1.128 0.645
SMILES: CO[C@@]1([C@@H](O)C(F)(F)F)N[C@@H]2CCOC[C@H]2C[C@@H]1NO